## Reaction enthalpies from bond strengths, computed (isolated molecules, 298.15 K, bond dissociation enthalpies in kcal/mol, from a machine-learned potential, ±0.5 kcal/mol)

C=CC1CCCC1NC + O (water) -> C=CC1CCCC1O + CN (methylamine): ΔH 5.4 kcal/mol
  broken: C-N in C=CC1CCCC1NC 80.2, O-H in O (water) 118.6
  formed: C-O in C=CC1CCCC1O 93.9, N-H in CN (methylamine) 99.5